Reaction enthalpies from bond strengths (calculated, isolated molecules, 298.15 K, bond dissociation enthalpies in kJ/mol, ±2 kJ/mol):

CC1CCC1Cc1ccccc1 + chloromethane (CCl) -> methane (C) + CC1CC(Cl)C1Cc1ccccc1: ΔH -36 kJ/mol
  broken: H-C in CC1CCC1Cc1ccccc1 420, C-Cl in chloromethane (CCl) 350
  formed: H-C in methane (C) 438, C-Cl in CC1CC(Cl)C1Cc1ccccc1 368

CC(C)COC(=O)NCN(C)C + chlorine (ClCl) -> hydrogen chloride (Cl) + CC(C)COC(=O)NC(Cl)N(C)C: ΔH -139 kJ/mol
  broken: H-C in CC(C)COC(=O)NCN(C)C 394, Cl-Cl in chlorine (ClCl) 242
  formed: H-Cl in hydrogen chloride (Cl) 431, C-Cl in CC(C)COC(=O)NC(Cl)N(C)C 344

CSc1ccncc1OC(C)=O + hydrogen chloride (Cl) -> chloromethane (CCl) + CC(=O)Oc1cnccc1S: ΔH 24 kJ/mol
  broken: C-S in CSc1ccncc1OC(C)=O 293, Cl-H in hydrogen chloride (Cl) 431
  formed: C-Cl in chloromethane (CCl) 350, S-H in CC(=O)Oc1cnccc1S 350

CN=C(C)C(=O)O + hydrogen peroxide (OO) -> water (O) + CN=C(CO)C(=O)O: ΔH -248 kJ/mol
  broken: H-C in CN=C(C)C(=O)O 382, O-O in hydrogen peroxide (OO) 210
  formed: H-O in water (O) 496, C-O in CN=C(CO)C(=O)O 344

O=Cc1ccc(C2CC2)nn1 + chloromethane (CCl) -> Cc1ccc(C2CC2)nn1 + O=CCl: ΔH -22 kJ/mol
  broken: C-C in O=Cc1ccc(C2CC2)nn1 401, C-Cl in chloromethane (CCl) 350
  formed: C-C in Cc1ccc(C2CC2)nn1 426, C-Cl in O=CCl 347